## Computed reaction enthalpies from bond strengths (gas phase, 298.15 K, bond dissociation enthalpies in kcal/mol, machine-learned potential, ±0.5 kcal/mol)

COCC(O)COC(C)=O + hydrogen peroxide (OO) -> COCC(O)(O)COC(C)=O + water (O); broken C-H in COCC(O)COC(C)=O 92.3, O-O in hydrogen peroxide (OO) 50.1; formed C-O in COCC(O)(O)COC(C)=O 97.3, H-O in water (O) 118.6; ΔH 142.4 - 215.9 = -73.5 kcal/mol